Bond lengths and angles (computed, gas phase, atoms numbered as in the SMILES, hydrogens last):

CC[C@H]1O[C@@H]1C(C)=O:

{"bond": "C1-C2", "length_angstrom": 1.523}
{"bond": "C2-C3", "length_angstrom": 1.499}
{"bond": "C3-O4", "length_angstrom": 1.426}
{"bond": "O4-C5", "length_angstrom": 1.431}
{"bond": "C5-C6", "length_angstrom": 1.497}
{"bond": "C6-C7", "length_angstrom": 1.502}
{"bond": "C6=O8", "length_angstrom": 1.212}
{"bond": "C5-C3", "length_angstrom": 1.469}

{"angle": "C1-C2-C3", "value_degrees": 111.3}
{"angle": "C2-C3-O4", "value_degrees": 116.5}
{"angle": "C2-C3-C5", "value_degrees": 121.7}
{"angle": "O4-C3-C5", "value_degrees": 59.2}
{"angle": "C3-O4-C5", "value_degrees": 61.9}
{"angle": "O4-C5-C6", "value_degrees": 117.2}
{"angle": "O4-C5-C3", "value_degrees": 58.9}
{"angle": "C6-C5-C3", "value_degrees": 120.6}
{"angle": "C5-C6-C7", "value_degrees": 117.7}
{"angle": "C5-C6-O8", "value_degrees": 119.1}
{"angle": "C7-C6-O8", "value_degrees": 123.2}

CC[C@H]1O[C@H]1C(C)C:

{"bond": "C1-C2", "length_angstrom": 1.524}
{"bond": "C2-C3", "length_angstrom": 1.500}
{"bond": "C3-O4", "length_angstrom": 1.437}
{"bond": "O4-C5", "length_angstrom": 1.433}
{"bond": "C5-C6", "length_angstrom": 1.503}
{"bond": "C6-C7", "length_angstrom": 1.524}
{"bond": "C6-C8", "length_angstrom": 1.524}
{"bond": "C5-C3", "length_angstrom": 1.464}

{"angle": "C1-C2-C3", "value_degrees": 110.9}
{"angle": "C2-C3-O4", "value_degrees": 116.8}
{"angle": "C2-C3-C5", "value_degrees": 125.1}
{"angle": "O4-C3-C5", "value_degrees": 59.2}
{"angle": "C3-O4-C5", "value_degrees": 61.3}
{"angle": "O4-C5-C6", "value_degrees": 117.4}
{"angle": "O4-C5-C3", "value_degrees": 59.5}
{"angle": "C6-C5-C3", "value_degrees": 125.0}
{"angle": "C5-C6-C7", "value_degrees": 109.6}
{"angle": "C5-C6-C8", "value_degrees": 109.5}
{"angle": "C7-C6-C8", "value_degrees": 111.5}

CC[C@H]1O[C@@H]1C(C)C:

{"bond": "C1-C2", "length_angstrom": 1.523}
{"bond": "C2-C3", "length_angstrom": 1.499}
{"bond": "C3-O4", "length_angstrom": 1.437}
{"bond": "O4-C5", "length_angstrom": 1.433}
{"bond": "C5-C6", "length_angstrom": 1.502}
{"bond": "C6-C7", "length_angstrom": 1.523}
{"bond": "C6-C8", "length_angstrom": 1.524}
{"bond": "C5-C3", "length_angstrom": 1.460}

{"angle": "C1-C2-C3", "value_degrees": 111.7}
{"angle": "C2-C3-O4", "value_degrees": 115.6}
{"angle": "C2-C3-C5", "value_degrees": 122.8}
{"angle": "O4-C3-C5", "value_degrees": 59.3}
{"angle": "C3-O4-C5", "value_degrees": 61.1}
{"angle": "O4-C5-C6", "value_degrees": 116.5}
{"angle": "O4-C5-C3", "value_degrees": 59.6}
{"angle": "C6-C5-C3", "value_degrees": 122.9}
{"angle": "C5-C6-C7", "value_degrees": 110.0}
{"angle": "C5-C6-C8", "value_degrees": 109.8}
{"angle": "C7-C6-C8", "value_degrees": 111.6}

CC[C@H]1O[C@H]1C=O:

{"bond": "C1-C2", "length_angstrom": 1.523}
{"bond": "C2-C3", "length_angstrom": 1.500}
{"bond": "C3-O4", "length_angstrom": 1.425}
{"bond": "O4-C5", "length_angstrom": 1.432}
{"bond": "C5-C6", "length_angstrom": 1.488}
{"bond": "C6=O7", "length_angstrom": 1.207}
{"bond": "C5-C3", "length_angstrom": 1.473}

{"angle": "C1-C2-C3", "value_degrees": 110.7}
{"angle": "C2-C3-O4", "value_degrees": 117.3}
{"angle": "C2-C3-C5", "value_degrees": 124.7}
{"angle": "O4-C3-C5", "value_degrees": 59.2}
{"angle": "C3-O4-C5", "value_degrees": 62.1}
{"angle": "O4-C5-C6", "value_degrees": 115.6}
{"angle": "O4-C5-C3", "value_degrees": 58.7}
{"angle": "C6-C5-C3", "value_degrees": 120.8}
{"angle": "C5-C6-O7", "value_degrees": 122.5}

CC[C@H]1O[C@@H]1CF:

{"bond": "C1-C2", "length_angstrom": 1.523}
{"bond": "C2-C3", "length_angstrom": 1.498}
{"bond": "C3-O4", "length_angstrom": 1.438}
{"bond": "O4-C5", "length_angstrom": 1.430}
{"bond": "C5-C6", "length_angstrom": 1.496}
{"bond": "C6-F7", "length_angstrom": 1.387}
{"bond": "C5-C3", "length_angstrom": 1.459}

{"angle": "C1-C2-C3", "value_degrees": 111.6}
{"angle": "C2-C3-O4", "value_degrees": 115.8}
{"angle": "C2-C3-C5", "value_degrees": 122.4}
{"angle": "O4-C3-C5", "value_degrees": 59.1}
{"angle": "C3-O4-C5", "value_degrees": 61.2}
{"angle": "O4-C5-C6", "value_degrees": 113.7}
{"angle": "O4-C5-C3", "value_degrees": 59.7}
{"angle": "C6-C5-C3", "value_degrees": 121.0}
{"angle": "C5-C6-F7", "value_degrees": 109.3}

CC[C@H]1O[C@H]1Cc1ccccc1:

{"bond": "C1-C2", "length_angstrom": 1.524}
{"bond": "C2-C3", "length_angstrom": 1.500}
{"bond": "C3-O4", "length_angstrom": 1.438}
{"bond": "O4-C5", "length_angstrom": 1.430}
{"bond": "C5-C6", "length_angstrom": 1.507}
{"bond": "C6-C7", "length_angstrom": 1.506}
{"bond": "C7:C8", "length_angstrom": 1.394}
{"bond": "C8:C9", "length_angstrom": 1.391}
{"bond": "C9:C10", "length_angstrom": 1.390}
{"bond": "C10:C11", "length_angstrom": 1.391}
{"bond": "C11:C12", "length_angstrom": 1.390}
{"bond": "C5-C3", "length_angstrom": 1.465}
{"bond": "C12:C7", "length_angstrom": 1.395}

{"angle": "C1-C2-C3", "value_degrees": 111.0}
{"angle": "C2-C3-O4", "value_degrees": 116.6}
{"angle": "C2-C3-C5", "value_degrees": 125.3}
{"angle": "O4-C3-C5", "value_degrees": 59.0}
{"angle": "C3-O4-C5", "value_degrees": 61.4}
{"angle": "O4-C5-C6", "value_degrees": 117.4}
{"angle": "O4-C5-C3", "value_degrees": 59.5}
{"angle": "C6-C5-C3", "value_degrees": 124.4}
{"angle": "C5-C6-C7", "value_degrees": 110.5}
{"angle": "C6-C7-C8", "value_degrees": 120.6}
{"angle": "C6-C7-C12", "value_degrees": 120.7}
{"angle": "C8-C7-C12", "value_degrees": 118.6}
{"angle": "C7-C8-C9", "value_degrees": 120.8}
{"angle": "C8-C9-C10", "value_degrees": 120.1}